Tautomeric equilibria, calculated (gas phase, 298.15 K, machine-learned potential, ±0.5 kcal/mol):

tautomer A: tautomer B | ΔH (A to B) (kcal/mol) | ΔG (A to B) (kcal/mol)
- C=CC=C(C=C)C(O)=CC: C=CC=C(C=C)C(=O)CC | -8.9 | -8.4
- CC1CCC(O)=C(Cl)C1: CC1CCC(=O)C(Cl)C1 | -5.2 | -5.2
- CC1CC=C(O)C(Cl)C1: CC1CCC(=O)C(Cl)C1 | -8.1 | -8.2
- OC(O)=CC1CCC1C1CCC1: O=C(O)CC1CCC1C1CCC1 | -25.3 | -24.8
- N#Cc1ccc2[nH]c(C#N)nc2c1: N#Cc1ccc2nc(C#N)[nH]c2c1 | 0.1 | 0.1
- C=C(O)OC=CC(=O)OCC(C)(C)C: CC(=O)OC=CC(=O)OCC(C)(C)C | -25.4 | -25.9
- N#CC=C(O)CC1CC1: N#CCC(=O)CC1CC1 | -3.1 | -3.3
- N#CCC(O)=CC1CC1: N#CCC(=O)CC1CC1 | -7.5 | -7.8
- CC(C)=C1CC(=O)C=C(C(C)(C)C)C1: CC(C)c1cc(O)cc(C(C)(C)C)c1 | -19.9 | -18.7
- CC(C)C1=CC(C(C)(C)C)=CC(=O)C1: CC(C)c1cc(O)cc(C(C)(C)C)c1 | -15.2 | -14.4
- CC(C)=C1C=C(C(C)(C)C)C=C(O)C1: CC(C)c1cc(O)cc(C(C)(C)C)c1 | -25.8 | -24.4
- CC(C)=C1C=C(O)CC(C(C)(C)C)=C1: CC(C)c1cc(O)cc(C(C)(C)C)c1 | -23.8 | -22.4
- C=C(O)c1nc(S(C)(=O)=O)co1: CC(=O)c1nc(S(C)(=O)=O)co1 | -7.0 | -7.9
- CCC1C=C(O)N(N(C)C)CC1: CCC1CCN(N(C)C)C(=O)C1 | -19.6 | -20.4
- CC(=O)N=C1C=CC(C(N)=O)N=C1: CC(=O)Nc1ccc(C(N)=O)nc1 | -35.1 | -35.1
- C=C(O)N=C1C=CC(C(=N)O)N=C1: CC(=O)Nc1ccc(C(N)=O)nc1 | -64.9 | -66.0
- CC(O)=Nc1ccc(C(N)=O)nc1: CC(=O)Nc1ccc(C(N)=O)nc1 | -9.6 | -10.1
- C=C(O)Nc1ccc(C(N)=O)nc1: CC(=O)Nc1ccc(C(N)=O)nc1 | -23.9 | -24.5
- CC(=O)N(C)C=C(C)O: CC(=O)CN(C)C(C)=O | -6.5 | -7.4
- C=C(O)N(C)CC(C)=O: CC(=O)CN(C)C(C)=O | -24.6 | -25.7
- C=C(O)CN(C)C(=C)O: CC(=O)CN(C)C(C)=O | -35.5 | -36.4
- C=C(O)CN(C)C(C)=O: CC(=O)CN(C)C(C)=O | -8.6 | -9.6